**Vibrations (computed, gas phase, harmonic)**

CN(c1ccccc1)c1c(N)cccc1C(F)F, C14H14F2N2:

Frequencies (harmonic, cm-1): 32, 46, 57, 67, 107, 120, 154, 194, 206, 235, 270, 296, 313, 326, 349, 359, 412, 421, 478, 503, 528, 551, 565, 593, 608, 624, 633, 667, 707, 739, 763, 776, 793, 836, 841, 887, 895, 904, 970, 980, 989, 996, 1008, 1050, 1068, 1080, 1097, 1119, 1137, 1147, 1158, 1162, 1173, 1193, 1207, 1280, 1294, 1326, 1335, 1342, 1367, 1373, 1379, 1413, 1466, 1489, 1499, 1516, 1518, 1533, 1538, 1625, 1640, 1646, 1652, 1673, 3002, 3088, 3119, 3156, 3173, 3180, 3186, 3196, 3197, 3210, 3219, 3224, 3551, 3658
Zero-point energy: 673 kJ/mol
Entropy at 298.15 K (vibrations below 60 cm^-1 counted as 60): 529.6 J/(mol K)
Rotational constants (GHz): 0.631, 0.320, 0.274

C#CCCOC(=O)CN, C6H9NO2:

Frequencies (harmonic, cm-1): 47, 56, 64, 99, 156, 210, 222, 317, 342, 363, 435, 548, 586, 649, 662, 686, 785, 877, 922, 943, 970, 1027, 1075, 1104, 1163, 1192, 1225, 1265, 1316, 1339, 1394, 1396, 1429, 1470, 1489, 1502, 1681, 1799, 2180, 3060, 3063, 3094, 3107, 3108, 3158, 3464, 3514, 3590
Zero-point energy: 384 kJ/mol
Entropy at 298.15 K (vibrations below 60 cm^-1 counted as 60): 421.9 J/(mol K)
Rotational constants (GHz): 5.970, 0.642, 0.613

C/N=C(\CCC#N)CC(=O)O, C7H10N2O2:

Frequencies (harmonic, cm-1): 30, 43, 67, 81, 89, 149, 195, 249, 266, 334, 367, 386, 394, 503, 559, 604, 633, 694, 807, 832, 883, 912, 936, 966, 1003, 1040, 1085, 1110, 1143, 1178, 1219, 1252, 1261, 1295, 1356, 1363, 1385, 1440, 1452, 1485, 1489, 1505, 1523, 1529, 1729, 1828, 2299, 3035, 3037, 3065, 3073, 3111, 3112, 3118, 3137, 3151, 3230
Zero-point energy: 443 kJ/mol
Entropy at 298.15 K (vibrations below 60 cm^-1 counted as 60): 455.3 J/(mol K)
Rotational constants (GHz): 1.729, 0.651, 0.565